## Acidities, computed (isolated molecules, 298.15 K, from a machine-learned potential, ±0.5 kcal/mol)

### C1CSC2OCNC2C1

ion formed,atom,deprotonation enthalpy (kcal/mol)
C1CSC2OC[N-]C2C1,N,373.5

### C1CSCCC2NC2C1

ion formed,atom,deprotonation enthalpy (kcal/mol)
C1CSCCC2[N-]C2C1,N,381.3

### C1Cc2[nH]nnc2CN1

ion formed,atom,deprotonation enthalpy (kcal/mol)
C1Cc2[n-]nnc2CN1,N,341.3
C1Cc2[nH]nnc2C[N-]1,N,380.5

### C1Cc2n[nH]nc21

ion formed,atom,deprotonation enthalpy (kcal/mol)
C1Cc2n[n-]nc21,N,346.2

### C1Cc2n[nH]nc2N1

ion formed,atom,deprotonation enthalpy (kcal/mol)
C1Cc2n[n-]nc2N1,N,349.3
C1Cc2n[nH]nc2[N-]1,N,363.1